Bonds broken and formed (computed, gas phase, 298.15 K, bond dissociation enthalpies in kcal/mol, ±0.5 kcal/mol)

CC(=O)OCNCS + chloromethane (CCl) → CCNCS + CC(=O)OCl; broken C-O in CC(=O)OCNCS 85.7, C-Cl in chloromethane (CCl) 83.6; formed C-C in CCNCS 82.7, O-Cl in CC(=O)OCl 47.0; ΔH 169.3 - 129.7 = 39.6 kcal/mol